# Isomers, computed (isolated molecules, 298.15 K)

## C12H13F3S (±1.1 kJ/mol)

| isomer | ΔH relative to the lowest isomer listed (kJ/mol) |
| --- | --- |
| FC(F)(F)c1ccc([C@@H]2CC[C@H](S)C2)cc1 | 0 |
| FC(F)(F)c1ccc([C@@H]2CC[C@@H](S)C2)cc1 | 2 |

## C8H10O3 (±0.9 kJ/mol)

| isomer | ΔH relative to the lowest isomer listed (kJ/mol) |
| --- | --- |
| C=CCC(=O)/C=C(\O)[C@@H]1CO1 | 0 |
| C=CCC(=O)/C=C(/O)[C@@H]1CO1 | 25 |

## C10H12N2O2 (±1 kJ/mol)

| isomer | ΔH relative to the lowest isomer listed (kJ/mol) |
| --- | --- |
| COc1ccc(CC(=O)/N=C\N)cc1 | 0 |
| COc1ccc(CC(=O)/N=C/N)cc1 | 5 |

## C10H8ClN5O (±3 kJ/mol)

| isomer | ΔH relative to the lowest isomer listed (kJ/mol) |
| --- | --- |
| CN(C(=O)c1ncc(Cl)nn1)c1ccncc1 | 0 |
| OCc1cc(Cl)nnc1/C=N/c1ncccn1 | 10 |

## C17H21N5O2 (±1.4 kJ/mol)

| isomer | ΔH relative to the lowest isomer listed (kJ/mol) |
| --- | --- |
| CO[C@@H](Nc1nnn[nH]1)[C@@]12CCC[C@@H]1C[C@H]2C(=O)c1ccccc1 | 0 |
| CO[C@@H](Nc1nnn[nH]1)[C@@]12CCC[C@@H]1C[C@@H]2C(=O)c1ccccc1 | 17 |
| CO[C@@H](Nc1nnn[nH]1)[C@@]12CCC[C@H]1C[C@H]2C(=O)c1ccccc1 | 118 |
| CO[C@@H](Nc1nnn[nH]1)[C@@]12CCC[C@H]1C[C@@H]2C(=O)c1ccccc1 | 127 |

## C13H21FN4 (±1.2 kJ/mol)

| isomer | ΔH relative to the lowest isomer listed (kJ/mol) |
| --- | --- |
| NC[C@@]1(F)C[C@H]1NCCNCNc1ccccc1 | 0 |
| NC[C@@]1(F)C[C@@H]1NCCNCNc1ccccc1 | 9 |

## C5H7NO (±1.4 kJ/mol)

| isomer | ΔH relative to the lowest isomer listed (kJ/mol) |
| --- | --- |
| Cc1coc(C)n1 | 0 |
| CC#CCC(N)=O | 81 |
| CCc1ccno1 | 120 |
| N#CCC[C@@H]1CO1 | 130 |
| CC(=O)C[C@@H]1C=N1 | 189 |
| CC#C[C@@H]1N[C@H]1O | 257 |
| C#CCC/C=N/O | 315 |
| CC#CCCN=O | 364 |

## C10H11NO3S (±1 kJ/mol)

| isomer | ΔH relative to the lowest isomer listed (kJ/mol) |
| --- | --- |
| CS(=O)(=O)/C=N/C(=O)Cc1ccccc1 | 0 |
| CS(=O)(=O)/C=N\C(=O)Cc1ccccc1 | 1 |